Proton affinities, computed (isolated molecules, 298.15 K, ±2 kJ/mol)

**COCNC(=O)NCC(F)(F)F**

ion formed: atom, proton affinity (kJ/mol)
COCNC(=[OH+])NCC(F)(F)F: O, 890

**COCNC(=O)NCC(N)=O**

COCNC(=[OH+])NCC(N)=O: O, 946